Reaction enthalpies from bond strengths (computed, gas phase, 298.15 K, bond dissociation enthalpies in kcal/mol, ±0.7 kcal/mol)

C=CC(CC(C=C)c1ccccc1)C(=O)O + ClCl → C=CC(CCl)c1ccccc1 + C=CC(Cl)C(=O)O
Broken: C-C in C=CC(CC(C=C)c1ccccc1)C(=O)O 71.6, Cl-Cl in ClCl 57.8
Formed: C-Cl in C=CC(CCl)c1ccccc1 84.9, C-Cl in C=CC(Cl)C(=O)O 61.2
ΔH = 129.4 - 146.1 = -16.7 kcal/mol

C=CC(CC)CC(C=C)c1ccc(N)cc1 + ClCl → C=CC(Cl)CC(C=C)c1ccc(N)cc1 + CCCl
Broken: C-C in C=CC(CC)CC(C=C)c1ccc(N)cc1 74.9, Cl-Cl in ClCl 57.8
Formed: C-Cl in C=CC(Cl)CC(C=C)c1ccc(N)cc1 72.1, C-Cl in CCCl 84.7
ΔH = 132.7 - 156.8 = -24.1 kcal/mol

C=CC(CCO)CC(C=C)C(N)=O + Cl → OCCl + C=CC(C)CC(C=C)C(N)=O
Broken: C-C in C=CC(CCO)CC(C=C)C(N)=O 87.3, Cl-H in Cl 103.0
Formed: C-Cl in OCCl 83.2, C-H in C=CC(C)CC(C=C)C(N)=O 102.0
ΔH = 190.3 - 185.2 = 5.1 kcal/mol